Computed tautomeric equilibria (isolated molecules, 298.15 K, ±0.5 kcal/mol):

tautomer A	tautomer B	ΔH (A to B) (kcal/mol)	ΔG (A to B) (kcal/mol)
CCC(=O)c1cccc(SC)c1	CC=C(O)c1cccc(SC)c1	11.5	11.0